# Conformers of Fc1ccc([C@@H]2C[C@H]2/C=C\C2CCC2)cc1 (calculated, gas phase, atoms numbered as in the SMILES, hydrogens last, machine-learned potential, ±0.1 kcal/mol)

conformer	shape	relative energy (kcal/mol)
1	C4-C5-C6-C7 134°; C7-C8-C9-C10 -152°; C9-C10-C11-C12 -179°	0.00
2	C4-C5-C6-C7 -153°; C7-C8-C9-C10 -160°; C9-C10-C11-C12 -67°	0.37
3	C4-C5-C6-C7 31°; C7-C8-C9-C10 134°; C9-C10-C11-C12 53°	0.37
4	C4-C5-C6-C7 31°; C7-C8-C9-C10 137°; C9-C10-C11-C12 60°	0.42
5	C4-C5-C6-C7 132°; C7-C8-C9-C10 -151°; C9-C10-C11-C12 -89°	1.05